Bond lengths and angles (calculated, isolated molecules, atoms numbered as in the SMILES, hydrogens last)

**Br[C@H](CCc1ccccc1)C1CC1**

| bond | length (Å) |
| --- | --- |
| Br1-C2 | 1.974 |
| C2-C3 | 1.516 |
| C3-C4 | 1.530 |
| C4-C5 | 1.505 |
| C5:C6 | 1.394 |
| C6:C7 | 1.392 |
| C7:C8 | 1.390 |
| C8:C9 | 1.392 |
| C9:C10 | 1.390 |
| C2-C11 | 1.493 |
| C11-C12 | 1.508 |
| C12-C13 | 1.504 |
| C10:C5 | 1.396 |
| C13-C11 | 1.496 |

| angle | value (degrees) |
| --- | --- |
| Br1-C2-C3 | 109.7 |
| Br1-C2-C11 | 109.3 |
| C3-C2-C11 | 113.1 |
| C2-C3-C4 | 114.5 |
| C3-C4-C5 | 112.1 |
| C4-C5-C6 | 121.0 |
| C4-C5-C10 | 120.4 |
| C6-C5-C10 | 118.5 |
| C5-C6-C7 | 120.8 |
| C6-C7-C8 | 120.1 |
| C7-C8-C9 | 119.6 |
| C8-C9-C10 | 120.1 |
| C9-C10-C5 | 120.9 |
| C2-C11-C12 | 117.1 |

**Br[C@H](CCc1ccccc1)c1ccncc1**

| bond | length (Å) |
| --- | --- |
| Br1-C2 | 1.969 |
| C2-C3 | 1.520 |
| C3-C4 | 1.530 |
| C4-C5 | 1.505 |
| C5:C6 | 1.395 |
| C6:C7 | 1.392 |
| C7:C8 | 1.390 |
| C8:C9 | 1.392 |
| C9:C10 | 1.390 |
| C2-C11 | 1.498 |
| C11:C12 | 1.393 |
| C12:C13 | 1.387 |
| C13:N14 | 1.338 |
| N14:C15 | 1.333 |
| C15:C16 | 1.392 |
| C10:C5 | 1.396 |
| C16:C11 | 1.389 |

| angle | value (degrees) |
| --- | --- |
| Br1-C2-C3 | 110.1 |
| Br1-C2-C11 | 109.0 |
| C3-C2-C11 | 113.3 |
| C2-C3-C4 | 114.1 |
| C3-C4-C5 | 112.4 |
| C4-C5-C6 | 121.0 |
| C4-C5-C10 | 120.4 |
| C6-C5-C10 | 118.6 |
| C5-C6-C7 | 120.7 |
| C6-C7-C8 | 120.1 |
| C7-C8-C9 | 119.6 |
| C8-C9-C10 | 120.1 |
| C9-C10-C5 | 120.9 |
| C2-C11-C12 | 122.2 |

**Br[C@H](Cc1ccccc1)C[C@@H]1CO1**

| bond | length (Å) |
| --- | --- |
| Br1-C2 | 1.967 |
| C2-C3 | 1.526 |
| C3-C4 | 1.508 |
| C4:C5 | 1.396 |
| C5:C6 | 1.390 |
| C6:C7 | 1.391 |
| C7:C8 | 1.390 |
| C8:C9 | 1.392 |
| C2-C10 | 1.521 |
| C10-C11 | 1.501 |
| C11-C12 | 1.460 |
| C12-O13 | 1.431 |
| C9:C4 | 1.394 |
| O13-C11 | 1.435 |

| angle | value (degrees) |
| --- | --- |
| Br1-C2-C3 | 109.3 |
| Br1-C2-C10 | 109.7 |
| C3-C2-C10 | 114.9 |
| C2-C3-C4 | 110.4 |
| C3-C4-C5 | 119.8 |
| C3-C4-C9 | 121.4 |
| C5-C4-C9 | 118.8 |
| C4-C5-C6 | 120.8 |
| C5-C6-C7 | 120.0 |
| C6-C7-C8 | 119.6 |
| C7-C8-C9 | 120.3 |
| C8-C9-C4 | 120.5 |
| C2-C10-C11 | 115.0 |
| C10-C11-C12 | 120.7 |

**Br[C@H](Cc1ccco1)[C@H]1CO1**

| bond | length (Å) |
| --- | --- |
| Br1-C2 | 1.954 |
| C2-C3 | 1.526 |
| C3-C4 | 1.486 |
| C4:C5 | 1.356 |
| C5:C6 | 1.433 |
| C6:C7 | 1.353 |
| C7:O8 | 1.362 |
| C2-C9 | 1.495 |
| C9-C10 | 1.462 |
| C10-O11 | 1.432 |
| O8:C4 | 1.365 |
| O11-C9 | 1.420 |

| angle | value (degrees) |
| --- | --- |
| Br1-C2-C3 | 109.0 |
| Br1-C2-C9 | 108.9 |
| C3-C2-C9 | 112.7 |
| C2-C3-C4 | 111.0 |
| C3-C4-C5 | 133.8 |
| C3-C4-O8 | 116.1 |
| C5-C4-O8 | 110.0 |
| C4-C5-C6 | 106.5 |
| C5-C6-C7 | 106.0 |
| C6-C7-O8 | 110.6 |
| C7-O8-C4 | 107.0 |
| C2-C9-C10 | 119.9 |
| C2-C9-O11 | 116.4 |
| C10-C9-O11 | 59.5 |

**Br[C@H](Cc1ccco1)[C@@H]1CO1**

| bond | length (Å) |
| --- | --- |
| Br1-C2 | 1.953 |
| C2-C3 | 1.522 |
| C3-C4 | 1.482 |
| C4:C5 | 1.355 |
| C5:C6 | 1.433 |
| C6:C7 | 1.353 |
| C7:O8 | 1.362 |
| C2-C9 | 1.497 |
| C9-C10 | 1.456 |
| C10-O11 | 1.435 |
| O8:C4 | 1.364 |
| O11-C9 | 1.429 |

| angle | value (degrees) |
| --- | --- |
| Br1-C2-C3 | 110.6 |
| Br1-C2-C9 | 107.7 |
| C3-C2-C9 | 111.8 |
| C2-C3-C4 | 113.7 |
| C3-C4-C5 | 133.5 |
| C3-C4-O8 | 116.3 |
| C5-C4-O8 | 110.2 |
| C4-C5-C6 | 106.4 |
| C5-C6-C7 | 106.0 |
| C6-C7-O8 | 110.6 |
| C7-O8-C4 | 106.8 |
| C2-C9-C10 | 121.0 |
| C2-C9-O11 | 114.0 |
| C10-C9-O11 | 59.6 |

**Br[C@H](Cc1ccco1)Oc1ccccc1**

| bond | length (Å) |
| --- | --- |
| Br1-C2 | 1.983 |
| C2-C3 | 1.516 |
| C3-C4 | 1.485 |
| C4:C5 | 1.355 |
| C5:C6 | 1.433 |
| C6:C7 | 1.353 |
| C7:O8 | 1.362 |
| C2-O9 | 1.376 |
| O9-C10 | 1.376 |
| C10:C11 | 1.389 |
| C11:C12 | 1.394 |
| C12:C13 | 1.387 |
| C13:C14 | 1.393 |
| C14:C15 | 1.386 |
| O8:C4 | 1.365 |
| C15:C10 | 1.392 |

| angle | value (degrees) |
| --- | --- |
| Br1-C2-C3 | 108.1 |
| Br1-C2-O9 | 111.3 |
| C3-C2-O9 | 108.4 |
| C2-C3-C4 | 111.3 |
| C3-C4-C5 | 133.7 |
| C3-C4-O8 | 116.1 |
| C5-C4-O8 | 110.1 |
| C4-C5-C6 | 106.4 |
| C5-C6-C7 | 106.0 |
| C6-C7-O8 | 110.6 |
| C7-O8-C4 | 106.8 |
| C2-O9-C10 | 119.2 |
| O9-C10-C11 | 124.4 |
| O9-C10-C15 | 114.8 |